Calculated positions (Å) and forces (eV/Å, ±0.009), distorted molecules. Atoms in the order of the SMILES, hydrogens last

N#CCCC(=O)OCBr

Energy above the relaxed shape: 0.375 eV

15
positions, forces
N -2.289 -3.525 0.754 0.757 1.531 0.203
C -1.827 -2.458 0.896 -1.891 -3.549 -0.303
C -1.306 -1.169 1.027 3.481 1.078 0.260
C -0.368 -0.852 -0.161 0.198 1.215 0.628
C 0.250 0.562 -0.014 -0.799 -3.409 -2.422
O 0.113 1.227 0.930 0.153 2.096 1.972
O 0.917 0.880 -1.177 -0.843 -1.276 0.766
C 1.589 2.049 -1.124 0.308 2.639 -0.743
Br 3.313 1.892 -0.268 0.281 -0.097 0.023
H -0.700 -1.080 1.944 -0.297 -0.210 -0.183
H -2.027 -0.423 1.110 -1.474 1.093 0.004
H 0.442 -1.553 -0.294 0.145 -0.322 0.190
H -0.944 -0.877 -1.055 -0.355 0.045 -0.922
H 1.741 2.408 -2.162 0.115 -0.357 0.771
H 1.058 2.823 -0.542 0.221 -0.477 -0.241

CO/C=C\[C@@H](O)CC(C)=O

Energy above the relaxed shape: 1.305 eV

22
positions, forces
C 1.842 2.108 -2.205 -0.021 -0.161 -0.025
O 1.104 1.376 -1.242 0.451 0.287 -1.581
C 0.788 2.096 -0.127 1.685 1.704 -5.131
C 0.484 1.374 0.835 -3.278 3.391 10.367
C 0.370 0.008 1.164 0.360 -2.995 -0.899
O 0.366 -0.269 2.553 0.017 0.688 -0.159
C -0.869 -0.573 0.488 -0.063 -0.232 -0.011
C -0.946 -2.079 0.585 -0.033 0.014 0.008
C -2.036 -2.750 -0.204 -0.025 -0.011 -0.020
O -0.170 -2.717 1.268 0.006 -0.016 0.028
H 1.954 1.464 -3.071 0.029 0.043 -0.022
H 2.827 2.375 -1.818 0.024 0.018 -0.013
H 1.308 3.015 -2.493 -0.002 0.024 -0.022
H 0.823 3.173 -0.234 -0.118 -0.093 0.322
H 0.136 2.097 1.851 0.928 -2.062 -2.814
H 1.252 -0.439 0.692 -0.009 -0.611 0.071
H 0.406 -1.229 2.624 0.013 0.000 -0.126
H -1.768 -0.157 0.951 0.010 0.029 0.011
H -0.893 -0.283 -0.565 0.007 -0.021 0.011
H -3.002 -2.310 0.044 0.009 -0.002 -0.001
H -1.872 -2.583 -1.269 0.004 0.000 0.006
H -2.047 -3.816 0.004 0.003 0.007 0.001